## Calculated isomers (gas phase, 298.15 K)

### C4H9N5S (±0.5 kcal/mol)

isomer: relative enthalpy (kcal/mol)
CSc1nncn1C(N)N: 0.0
CNc1nnn(CN)c1S: 16.4

### C9H14O3 (±0.2 kcal/mol)

CC[C@@H](O)[C@H](O)Cc1ccco1: 0.0
CC[C@@H](O)[C@@H](O)Cc1ccco1: 0.0

### C15H23F3N2O3S (±0.3 kcal/mol)

FC(F)(F)O[C@@]12CCCCO[C@@H]1[N@@]2C[C@H]1SC[C@@H]2OCCCN[C@@H]21: 0.0
FC(F)(F)O[C@@]12CCCCO[C@@H]1[N@@]2C[C@H]1SC[C@@H]2OCCCN[C@H]21: 1.3
FC(F)(F)O[C@@]12CCCCO[C@@H]1[N@@]2C[C@@H]1SC[C@@H]2OCCCN[C@@H]21: 3.1
FC(F)(F)O[C@@]12CCCCO[C@@H]1[N@@]2C[C@H]1SC[C@H]2OCCCN[C@H]21: 3.3

### C5H10O2Si (±0.4 kcal/mol)

COC(=O)/C=C(/C)[SiH3]: 0.0
CC(=O)CCC(=O)[SiH3]: 3.1
O=C=C([SiH3])CCCO: 12.6
C=CCC(=O)[C@@H](O)[SiH3]: 14.9
C#CCC(O)(O)C[SiH3]: 27.8
COCC(=C=O)C[SiH3]: 29.8
CC#CCC(O)(O)[SiH3]: 33.6
C#C[C@@H](O)[C@H](O)C[SiH3]: 39.2

### C11H11NO3 (±0.2 kcal/mol)

C=C(/C=C/c1ccc([N+](=O)[O-])cc1)CO: 0.0
C=C(/C=C\c1ccc([N+](=O)[O-])cc1)CO: 5.5

### C14H18N2O2S2 (±0.3 kcal/mol)

O=S(=O)(c1ccnnc1)[C@@]12CCCC[C@@H]1[C@H]1SCC[C@H]12: 0.0
O=S(=O)(c1ccnnc1)[C@@]12CCCC[C@@H]1[C@@H]1SCC[C@@H]12: 0.9
O=S(=O)(c1ccnnc1)[C@@]12CCCC[C@@H]1[C@H]1SCC[C@@H]12: 15.9
O=S(=O)(c1ccnnc1)[C@@]12CCCC[C@@H]1[C@@H]1SCC[C@H]12: 19.3

### C14H14N2O2 (±0.3 kcal/mol)

N#CC[C@@H]1C=CCC[C@H]1c1ccc([N+](=O)[O-])cc1: 0.0
N#CC[C@@H]1C=CCC[C@@H]1c1ccc([N+](=O)[O-])cc1: 2.0

### C10H14O2 (±0.2 kcal/mol)

CC(=O)O[C@@H]1C[C@H]1/C=C/C1CC1: 0.0
CC(=O)O[C@@H]1C[C@@H]1/C=C\C1CC1: 0.3
CC(=O)O[C@@H]1C[C@@H]1/C=C/C1CC1: 0.7
CC(=O)O[C@@H]1C[C@H]1/C=C\C1CC1: 0.8